Computed positions (Å) and forces (meV/Å, ±9), a distorted molecule. Atoms in the order of the SMILES, hydrogens last

**CO/C=C/C=C/C=C\c1ccccc1**

Energy above the relaxed shape: 431 meV

atom x y z Fx Fy Fz
C1 -2.127 0.362 4.698 -224 -1838 952
O2 -3.206 0.906 4.022 -385 805 -1311
C3 -3.021 1.061 2.666 -1509 363 1128
C4 -1.963 0.737 1.948 778 -543 -817
C5 -1.963 0.903 0.499 -329 369 1492
C6 -0.928 0.590 -0.263 930 -447 -1983
C7 -0.929 0.814 -1.712 90 202 -15
C8 0.038 0.499 -2.616 102 -381 2072
C9 1.291 -0.237 -2.333 -1715 -1499 1224
C10 1.290 -1.387 -1.487 797 360 -479
C11 2.502 -2.110 -1.306 -2695 1366 378
C12 3.635 -1.669 -1.883 3199 -195 -1197
C13 3.648 -0.569 -2.748 38 -186 36
C14 2.455 0.100 -2.962 1269 1900 -1684
H15 -2.392 0.277 5.763 -5 140 -499
H16 -1.220 0.900 4.609 852 1001 -200
H17 -1.919 -0.647 4.316 -58 45 145
H18 -3.907 1.492 2.188 292 -150 375
H19 -1.098 0.271 2.395 99 57 12
H20 -2.833 1.367 0.073 -300 78 -260
H21 -0.036 0.127 0.120 112 3 475
H22 -1.793 1.379 -2.063 148 -152 -131
H23 -0.066 0.830 -3.602 -260 502 -1357
H24 0.359 -1.696 -1.008 367 -28 -197
H25 2.518 -2.914 -0.635 -14 -1138 663
H26 4.592 -2.240 -1.745 -1049 643 -22
H27 4.555 -0.244 -3.273 -424 -251 386
H28 2.464 0.983 -3.663 -107 -1028 815